Conformers, calculated (gas phase, atoms numbered as in the SMILES, hydrogens last, from a machine-learned potential, ±0.1 kcal/mol)

**OB(O)C[C@H](F)Cl**

conformer: shape, energy above the lowest (kcal/mol)
1: H8-O1-B2-O3 177°; O1-B2-O3-H9 -2°; O1-B2-C4-C5 -35°; B2-C4-C5-F6 -176°, 0.00
2: H8-O1-B2-O3 -178°; O1-B2-O3-H9 2°; O1-B2-C4-C5 -137°; B2-C4-C5-F6 -176°, 0.74
3: H8-O1-B2-O3 -179°; O1-B2-O3-H9 -176°; O1-B2-C4-C5 -152°; B2-C4-C5-F6 -58°, 2.82
4: H8-O1-B2-O3 -2°; O1-B2-O3-H9 -1°; O1-B2-C4-C5 -34°; B2-C4-C5-F6 -62°, 3.48

**O[C@H](Cl)CBr**

1: H6-O1-C2-Cl3 73°; O1-C2-C4-Br5 56°, 0.00
2: H6-O1-C2-Cl3 -69°; O1-C2-C4-Br5 -69°, 0.65
3: H6-O1-C2-Cl3 -58°; O1-C2-C4-Br5 -171°, 1.50
4: H6-O1-C2-Cl3 175°; O1-C2-C4-Br5 -64°, 2.11

**O[C@H](Cl)CCl**

1: H6-O1-C2-Cl3 73°; O1-C2-C4-Cl5 55°, 0.00
2: H6-O1-C2-Cl3 -69°; O1-C2-C4-Cl5 -68°, 0.72
3: H6-O1-C2-Cl3 -57°; O1-C2-C4-Cl5 -171°, 1.35
4: H6-O1-C2-Cl3 173°; O1-C2-C4-Cl5 -62°, 2.13

**O[C@H](Cl)C[SiH3]**

1: H6-O1-C2-Cl3 -59°; O1-C2-C4-Si5 -56°, 0.00
2: H6-O1-C2-Cl3 -61°; O1-C2-C4-Si5 179°, 0.34
3: H6-O1-C2-Cl3 -61°; O1-C2-C4-Si5 55°, 0.66
4: H6-O1-C2-Cl3 70°; O1-C2-C4-Si5 -178°, 0.67
5: H6-O1-C2-Cl3 -167°; O1-C2-C4-Si5 55°, 5.24

**O[C@H](Cl)Cc1ccc(C(F)(F)F)cc1**

1: H15-O1-C2-Cl3 69°; O1-C2-C4-C5 55°; C2-C4-C5-C6 -86°; C7-C8-C9-F10 -84°, 0.00
2: H15-O1-C2-Cl3 -65°; O1-C2-C4-C5 -68°; C2-C4-C5-C6 -94°; C7-C8-C9-F10 -156°, 0.37
3: H15-O1-C2-Cl3 -58°; O1-C2-C4-C5 -173°; C2-C4-C5-C6 -96°; C7-C8-C9-F10 -150°, 0.50
4: H15-O1-C2-Cl3 -58°; O1-C2-C4-C5 60°; C2-C4-C5-C6 -81°; C7-C8-C9-F10 -164°, 0.83
5: H15-O1-C2-Cl3 -175°; O1-C2-C4-C5 -63°; C2-C4-C5-C6 -83°; C7-C8-C9-F10 -150°, 3.48

**O[C@H](Cl)Cc1ccncc1**

1: H11-O1-C2-Cl3 70°; O1-C2-C4-C5 55°; C2-C4-C5-C6 -86°, 0.00
2: H11-O1-C2-Cl3 -58°; O1-C2-C4-C5 -173°; C2-C4-C5-C6 -99°, 0.48
3: H11-O1-C2-Cl3 -58°; O1-C2-C4-C5 61°; C2-C4-C5-C6 102°, 0.93
4: H11-O1-C2-Cl3 -177°; O1-C2-C4-C5 -62°; C2-C4-C5-C6 93°, 3.38